# Calculated bond lengths and angles (gas phase, atoms numbered as in the SMILES, hydrogens last)

## O=C=C([SiH3])Cc1ccc([N+](=O)[O-])cc1

bond,length (Å)
O1=C2,1.162
C2=C3,1.313
C3-Si4,1.850
C3-C5,1.522
C5-C6,1.510
C6:C7,1.396
C7:C8,1.386
C8:C9,1.388
C9-N10,1.468
N10=O11,1.222
N10-O12,1.222
C9:C13,1.384
C13:C14,1.390
C14:C6,1.393

angle,value (degrees)
O1-C2-C3,178.8
C2-C3-Si4,116.9
C2-C3-C5,120.6
Si4-C3-C5,122.5
C3-C5-C6,112.4
C5-C6-C7,120.3
C5-C6-C14,120.6
C7-C6-C14,119.1
C6-C7-C8,120.9
C7-C8-C9,118.4
C8-C9-N10,118.9
C8-C9-C13,122.3
N10-C9-C13,118.9
C9-N10-O11,117.6

## O=C=CCC1CC1

bond,length (Å)
O1=C2,1.165
C2=C3,1.312
C3-C4,1.509
C4-C5,1.507
C5-C6,1.500
C6-C7,1.506
C7-C5,1.501

angle,value (degrees)
O1-C2-C3,179.3
C2-C3-C4,122.4
C3-C4-C5,112.1
C4-C5-C6,119.3
C4-C5-C7,118.7
C6-C5-C7,60.3
C5-C6-C7,59.9
C6-C7-C5,59.8

## O=C=CCCF

bond,length (Å)
O1=C2,1.164
C2=C3,1.312
C3-C4,1.506
C4-C5,1.511
C5-F6,1.389

angle,value (degrees)
O1-C2-C3,179.4
C2-C3-C4,122.4
C3-C4-C5,112.0
C4-C5-F6,109.3